# Isomers of C9H10N2O2, computed (gas phase, 298.15 K, ±0.2 kcal/mol)

isomer,enthalpy above the lowest of these (kcal/mol)
O=[N+]([O-])[C@@H]1CC[C@H]1c1ccncc1,0.0
O=[N+]([O-])[C@@H]1CC[C@@H]1c1ccncc1,1.5